Bond dissociation enthalpies, computed (gas phase, 298.15 K, ±0.02 eV):

**ONc1cccnn1**

bond	radicals formed	bond dissociation enthalpy (eV)
N-O	[OH] + [NH]c1cccnn1	2.362
C-N	[NH]O + [c]1cccnn1	3.709
O-H	[O]Nc1cccnn1 + [H]	3.156
N-H	O[N]c1cccnn1 + [H]	3.329
C-H	ONc1[c]ccnn1 + [H]	4.875
C-H	ONc1c[c]cnn1 + [H]	4.845
C-H	ONc1cc[c]nn1 + [H]	4.760

**CC(=O)CN[N+](=O)[O-]**

bond	radicals formed	bond dissociation enthalpy (eV)
C-C	[CH3] + O=[C]CN[N+](=O)[O-]	3.771
C-C	C[C]=O + [CH2]N[N+](=O)[O-]	3.368
C-N	[CH2]C(C)=O + [NH][N+](=O)[O-]	3.690
C-H	[CH2]C(=O)CN[N+](=O)[O-] + [H]	4.188
C-H	CC(=O)[CH]N[N+](=O)[O-] + [H]	3.632
N-H	CC(=O)C[N][N+](=O)[O-] + [H]	4.466
N-N	CC(=O)C[NH] + O=[N+][O-]	2.173

**C=CC(C)C**

bond	radicals formed	bond dissociation enthalpy (eV)
C-C	[CH]=C + C[CH]C	4.281
C-C	C=C[CH]C + [CH3]	3.208
C-H	[CH]=CC(C)C + [H]	4.812
C-H	C=[C]C(C)C + [H]	4.679
C-H	C=C[C](C)C + [H]	3.596
C-H	[CH2]C(C)C=C + [H]	4.419